Tautomers, calculated (gas phase, 298.15 K, ±0.016 eV)

| tautomer A | tautomer B | ΔH (A to B) (eV) | ΔG (A to B) (eV) |
| --- | --- | --- | --- |
| C#CC(C)C=C(O)OC | C#CC(C)CC(=O)OC | -1.128 | -1.126 |
| C#CC(C)C=C(C)O | C#CC(C)CC(C)=O | -0.447 | -0.483 |
| C#CC(C)CC(=C)O | C#CC(C)CC(C)=O | -0.518 | -0.565 |
| C#CC(C)C=C(N)O | C#CC(C)CC(N)=O | -1.005 | -1.030 |
| C#CC(C)CC(=N)O | C#CC(C)CC(N)=O | -0.510 | -0.533 |
| C#CC(C)C=[N+]([O-])O | C#CC(C)C[N+](=O)[O-] | -0.534 | -0.531 |
| C#CCC(C)=C(O)OC | C#CCC(C)C(=O)OC | -1.200 | -1.176 |
| C#CCC(C)C(=C)O | C#CCC(C)C(C)=O | -0.493 | -0.527 |
| C#CCC(C)=C(C)O | C#CCC(C)C(C)=O | -0.522 | -0.519 |
| C#CCC(C)=C(N)O | C#CCC(C)C(N)=O | -1.025 | -1.009 |
| C#CCC(C)C(=N)O | C#CCC(C)C(N)=O | -0.521 | -0.519 |
| C#CCC(C)NC(=C)O | C#CCC(C)NC(C)=O | -1.087 | -1.128 |
| C#CCC(C)N=C(C)O | C#CCC(C)NC(C)=O | -0.581 | -0.587 |
| C#CCC(C)=[N+]([O-])O | C#CCC(C)[N+](=O)[O-] | -0.520 | -0.493 |
| C=CC(C)C=C(O)O | C=CC(C)CC(=O)O | -1.051 | -1.066 |
| C=CC(C)CC(=N)O | C=CC(C)CC(N)=O | -0.494 | -0.515 |
| C=CC(C)C=C(N)O | C=CC(C)CC(N)=O | -0.965 | -0.998 |
| C=CC(C)COC(=C)O | C=CC(C)COC(C)=O | -1.127 | -1.154 |